**Computed electron affinities of radicals (gas phase, 298.15 K, ±0.02 eV)**

radical,anion,electron affinity (eV)
Clc1ccc(C2=CN=C[N]2)cc1,Clc1ccc(-c2cnc[n-]2)cc1,2.891